Electron affinities of radicals, computed (gas phase, 298.15 K, machine-learned potential, ±3 kJ/mol):

radical: anion | electron affinity (kJ/mol)
- C[Si](C)(C)c1cc(B([O])O)c2nccc(C(F)F)c2c1: C[Si](C)(C)c1cc(B([O-])O)c2nccc(C(F)F)c2c1 | 308.3
- C[Si](C)(C)c1cc(C(=O)C=Cn2cnnc2)c2c(c1S)N=N[N]2: C[Si](C)(C)c1cc(C(=O)C=Cn2cnnc2)c2[n-]nnc2c1S | 412.9
- C[Si](C)(C)c1cc(C(=O)C=Cn2cnnc2)c2[nH]nnc2c1[S]: C[Si](C)(C)c1cc(C(=O)C=Cn2cnnc2)c2[nH]nnc2c1[S-] | 350.4